**Bond strengths (calculated, gas phase, 298.15 K, ±2 kJ/mol)**

NCc1cccnc1C1CC1:

| bond | radicals formed | bond dissociation enthalpy (kJ/mol) |
| --- | --- | --- |
| C-N | [NH2] (amino radical) + [CH2]c1cccnc1C1CC1 | 308.3 |
| C-C | [CH2]N + [c]1cccnc1C1CC1 | 396.2 |
| C-C | NCc1[c]nccc1 + [CH]1CC1 | 457.1 |
| N-H | [NH]Cc1cccnc1C1CC1 + [H] (hydrogen atom) | 420.4 |
| C-H | N[CH]c1cccnc1C1CC1 + [H] (hydrogen atom) | 338.9 |
| C-H | NCc1[c]ccnc1C1CC1 + [H] (hydrogen atom) | 467.3 |
| C-H | NCc1c[c]cnc1C1CC1 + [H] (hydrogen atom) | 474.8 |
| C-H | NCc1cc[c]nc1C1CC1 + [H] (hydrogen atom) | 448.1 |
| C-H | NCc1cccnc1[C]1CC1 + [H] (hydrogen atom) | 421.1 |
| C-H | NCc1cccnc1C1[CH]C1 + [H] (hydrogen atom) | 455.3 |

NCc1cccnc1CO:

| bond | radicals formed | bond dissociation enthalpy (kJ/mol) |
| --- | --- | --- |
| C-N | [NH2] (amino radical) + [CH2]c1cccnc1CO | 306.7 |
| C-C | [CH2]N + OCc1[c]cccn1 | 401.8 |
| C-C | NCc1[c]nccc1 + [CH2]O | 407.0 |
| C-O | [CH2]c1ncccc1CN + [OH] (hydroxyl radical) | 356.8 |
| N-H | [NH]Cc1cccnc1CO + [H] (hydrogen atom) | 417.1 |
| C-H | N[CH]c1cccnc1CO + [H] (hydrogen atom) | 332.6 |
| C-H | NCc1[c]ccnc1CO + [H] (hydrogen atom) | 469.1 |
| C-H | NCc1c[c]cnc1CO + [H] (hydrogen atom) | 475.6 |
| C-H | NCc1cc[c]nc1CO + [H] (hydrogen atom) | 450.8 |
| C-H | NCc1cccnc1[CH]O + [H] (hydrogen atom) | 333.1 |
| O-H | NCc1cccnc1C[O] + [H] (hydrogen atom) | 449.9 |

NCc1cccnc1F:

| bond | radicals formed | bond dissociation enthalpy (kJ/mol) |
| --- | --- | --- |
| C-N | [NH2] (amino radical) + [CH2]c1cccnc1F | 307.8 |
| C-C | [CH2]N + Fc1[c]cccn1 | 410.5 |
| C-F | NCc1[c]nccc1 + [F] (fluorine atom) | 528.0 |
| N-H | [NH]Cc1cccnc1F + [H] (hydrogen atom) | 417.0 |
| C-H | N[CH]c1cccnc1F + [H] (hydrogen atom) | 332.9 |
| C-H | NCc1[c]ccnc1F + [H] (hydrogen atom) | 471.7 |
| C-H | NCc1c[c]cnc1F + [H] (hydrogen atom) | 478.6 |
| C-H | NCc1cc[c]nc1F + [H] (hydrogen atom) | 456.6 |

NCc1cccnc1O:

| bond | radicals formed | bond dissociation enthalpy (kJ/mol) |
| --- | --- | --- |
| C-N | [NH2] (amino radical) + [CH2]c1cccnc1O | 307.5 |
| C-C | [CH2]N + Oc1[c]cccn1 | 411.6 |
| C-O | NCc1[c]nccc1 + [OH] (hydroxyl radical) | 482.5 |
| N-H | [NH]Cc1cccnc1O + [H] (hydrogen atom) | 417.9 |
| C-H | N[CH]c1cccnc1O + [H] (hydrogen atom) | 334.5 |
| C-H | NCc1[c]ccnc1O + [H] (hydrogen atom) | 469.8 |
| C-H | NCc1c[c]cnc1O + [H] (hydrogen atom) | 478.9 |
| C-H | NCc1cc[c]nc1O + [H] (hydrogen atom) | 450.6 |
| O-H | NCc1cccnc1[O] + [H] (hydrogen atom) | 398.2 |

NCc1cccnc1S:

| bond | radicals formed | bond dissociation enthalpy (kJ/mol) |
| --- | --- | --- |
| C-N | [NH2] (amino radical) + [CH2]c1cccnc1S | 307.2 |
| C-C | [CH2]N + Sc1[c]cccn1 | 405.7 |
| C-S | NCc1[c]nccc1 + [SH] (sulfanyl radical) | 356.0 |
| N-H | [NH]Cc1cccnc1S + [H] (hydrogen atom) | 416.7 |
| C-H | N[CH]c1cccnc1S + [H] (hydrogen atom) | 334.9 |
| C-H | NCc1[c]ccnc1S + [H] (hydrogen atom) | 468.7 |
| C-H | NCc1c[c]cnc1S + [H] (hydrogen atom) | 475.8 |
| C-H | NCc1cc[c]nc1S + [H] (hydrogen atom) | 452.5 |
| S-H | NCc1cccnc1[S] + [H] (hydrogen atom) | 361.3 |

NCc1ncccc1-c1ccccc1:

| bond | radicals formed | bond dissociation enthalpy (kJ/mol) |
| --- | --- | --- |
| C-N | [NH2] (amino radical) + [CH2]c1ncccc1-c1ccccc1 | 311.6 |
| C-C | [CH2]N + [c]1ncccc1-c1ccccc1 | 377.4 |
| C-C | NCc1[c]cccn1 + [c]1ccccc1 (phenyl radical) | 488.8 |
| N-H | [NH]Cc1ncccc1-c1ccccc1 + [H] (hydrogen atom) | 417.2 |
| C-H | N[CH]c1ncccc1-c1ccccc1 + [H] (hydrogen atom) | 317.3 |
| C-H | NCc1n[c]ccc1-c1ccccc1 + [H] (hydrogen atom) | 447.2 |
| C-H | NCc1nc[c]cc1-c1ccccc1 + [H] (hydrogen atom) | 471.8 |
| C-H | NCc1ncc[c]c1-c1ccccc1 + [H] (hydrogen atom) | 467.4 |
| C-H | NCc1ncccc1-c1[c]cccc1 + [H] (hydrogen atom) | 469.3 |
| C-H | NCc1ncccc1-c1c[c]ccc1 + [H] (hydrogen atom) | 469.0 |
| C-H | NCc1ncccc1-c1cc[c]cc1 + [H] (hydrogen atom) | 470.0 |

NCc1ncccc1F:

| bond | radicals formed | bond dissociation enthalpy (kJ/mol) |
| --- | --- | --- |
| C-N | [NH2] (amino radical) + [CH2]c1ncccc1F | 311.2 |
| C-C | [CH2]N + Fc1[c]nccc1 | 389.4 |
| C-F | NCc1[c]cccn1 + [F] (fluorine atom) | 524.4 |
| N-H | [NH]Cc1ncccc1F + [H] (hydrogen atom) | 417.9 |
| C-H | N[CH]c1ncccc1F + [H] (hydrogen atom) | 317.8 |
| C-H | NCc1n[c]ccc1F + [H] (hydrogen atom) | 453.7 |
| C-H | NCc1nc[c]cc1F + [H] (hydrogen atom) | 475.1 |
| C-H | NCc1ncc[c]c1F + [H] (hydrogen atom) | 479.3 |

Nc1cccnc1Br:

| bond | radicals formed | bond dissociation enthalpy (kJ/mol) |
| --- | --- | --- |
| C-N | [NH2] (amino radical) + Brc1[c]cccn1 | 448.9 |
| C-Br | Nc1[c]nccc1 + [Br] (bromine atom) | 328.4 |
| N-H | [NH]c1cccnc1Br + [H] (hydrogen atom) | 385.9 |
| C-H | Nc1[c]ccnc1Br + [H] (hydrogen atom) | 471.9 |
| C-H | Nc1c[c]cnc1Br + [H] (hydrogen atom) | 475.2 |
| C-H | Nc1cc[c]nc1Br + [H] (hydrogen atom) | 457.9 |